## Acidities, computed (gas phase, 298.15 K, ±0.5 kcal/mol)

### CNC(=O)NC[N+](=O)[O-]

ion formed	atom	deprotonation enthalpy (kcal/mol)
CNC(=O)N[CH-][N+](=O)[O-]	C	343.4
CNC(=O)[N-]C[N+](=O)[O-]	N	344.9
C[N-]C(=O)NC[N+](=O)[O-]	N	349.1

### CCC1SC1NC(C)=O

ion formed	atom	deprotonation enthalpy (kcal/mol)
[CH2-]C(=O)NC1SC1CC	C	368.8